Computed bonds broken and formed (isolated molecules, 298.15 K, bond dissociation enthalpies in kcal/mol, from a machine-learned potential, ±0.6 kcal/mol)

C[Si](C)(C)c1coc(C#N)n1 + CCl (chloromethane) → C (methane) + C[Si](C)(C)c1nc(C#N)oc1Cl: ΔH -0.9 kcal/mol
  broken: H-C in C[Si](C)(C)c1coc(C#N)n1 121.1, C-Cl in CCl (chloromethane) 83.6
  formed: H-C in C (methane) 104.7, C-Cl in C[Si](C)(C)c1nc(C#N)oc1Cl 100.9